Bonds broken and formed (calculated, isolated molecules, 298.15 K, bond dissociation enthalpies in kcal/mol, machine-learned potential, ±0.5 kcal/mol)

CSC1CN(Cl)CCO1 + F (hydrogen fluoride) → CSC1CN(F)CCO1 + Cl (hydrogen chloride)
Broken: N-Cl in CSC1CN(Cl)CCO1 58.1, F-H in F (hydrogen fluoride) 136.3
Formed: N-F in CSC1CN(F)CCO1 70.8, Cl-H in Cl (hydrogen chloride) 103.0
ΔH = 194.4 - 173.8 = 20.6 kcal/mol